Isomers (calculated, isolated molecules, 298.15 K, machine-learned potential, ±0.2 kcal/mol)

C13H24N2

{"isomer": "C1CC[C@@H]2[C@@H](C1)CCN[C@@H]1CCNC[C@@H]21", "enthalpy_above_the_lowest_of_these_kcal_per_mol": 0.0}
{"isomer": "C1CC[C@@H]2[C@H](C1)CCN[C@@H]1CCNC[C@@H]21", "enthalpy_above_the_lowest_of_these_kcal_per_mol": 0.9}
{"isomer": "C1CC[C@@H]2[C@@H](C1)CCN[C@H]1CCNC[C@@H]21", "enthalpy_above_the_lowest_of_these_kcal_per_mol": 2.2}
{"isomer": "C1CC[C@@H]2[C@@H](C1)CCN[C@@H]1CCNC[C@H]21", "enthalpy_above_the_lowest_of_these_kcal_per_mol": 6.2}

C3H7ClNOP

{"isomer": "CC(=O)NC[P@@H]Cl", "enthalpy_above_the_lowest_of_these_kcal_per_mol": 0.0}
{"isomer": "CC(=O)N[P@@H]CCl", "enthalpy_above_the_lowest_of_these_kcal_per_mol": 6.8}

C11H11ClOS

{"isomer": "CS/C=C\\[C@@H](C=O)c1ccc(Cl)cc1", "enthalpy_above_the_lowest_of_these_kcal_per_mol": 0.0}
{"isomer": "CS/C=C/[C@@H](C=O)c1ccc(Cl)cc1", "enthalpy_above_the_lowest_of_these_kcal_per_mol": 1.3}